## Bonds broken and formed (computed, isolated molecules, 298.15 K, bond dissociation enthalpies in kJ/mol, ±2 kJ/mol)

C#CCC1CC1C + Cl (hydrogen chloride) -> CC1CC1Cl + C#CC (propyne): ΔH 29 kJ/mol
  broken: C-C in C#CCC1CC1C 366, Cl-H in Cl (hydrogen chloride) 431
  formed: C-Cl in CC1CC1Cl 385, C-H in C#CC (propyne) 383

N#CCC(N)CCCl + N (ammonia) -> N#CCC(N)N + CCCl (chloroethane): ΔH 25 kJ/mol
  broken: C-C in N#CCC(N)CCCl 350, N-H in N (ammonia) 449
  formed: C-N in N#CCC(N)N 349, C-H in CCCl (chloroethane) 425